# Computed conformers (gas phase, atoms numbered as in the SMILES, hydrogens last, from a machine-learned potential, ±0.4 kJ/mol)

## COC(=O)CNC(=O)C[SiH3]

conformer: shape | ΔE (kJ/mol)
1: C1-O2-C3-O4 0°; O2-C3-C5-N6 -180°; C3-C5-N6-C7 -179°; C5-N6-C7-O8 -1°; N6-C7-C9-Si10 -111° | 0.00
2: C1-O2-C3-O4 0°; O2-C3-C5-N6 179°; C3-C5-N6-C7 170°; C5-N6-C7-O8 3°; N6-C7-C9-Si10 -113° | 0.13
3: C1-O2-C3-O4 0°; O2-C3-C5-N6 180°; C3-C5-N6-C7 -180°; C5-N6-C7-O8 0°; N6-C7-C9-Si10 179° | 1.79
4: C1-O2-C3-O4 -1°; O2-C3-C5-N6 -167°; C3-C5-N6-C7 74°; C5-N6-C7-O8 13°; N6-C7-C9-Si10 -139° | 4.57

## COCC(=O)NCC#N

1: C1-O2-C3-C4 -178°; O2-C3-C4-O5 -178°; C3-C4-N6-C7 177°; C4-N6-C7-C8 -103° | 0.00
2: C1-O2-C3-C4 82°; O2-C3-C4-O5 -162°; C3-C4-N6-C7 -177°; C4-N6-C7-C8 106° | 1.85
3: C1-O2-C3-C4 -180°; O2-C3-C4-O5 -179°; C3-C4-N6-C7 -180°; C4-N6-C7-C8 -175° | 1.95
4: C1-O2-C3-C4 83°; O2-C3-C4-O5 -164°; C3-C4-N6-C7 173°; C4-N6-C7-C8 -104° | 3.82

## COCC(=O)NCC(C)(C)C

1: C1-O2-C3-C4 -180°; O2-C3-C4-O5 179°; C3-C4-N6-C7 180°; C4-N6-C7-C8 -102°; N6-C7-C8-C9 -179° | 0.00
2: C1-O2-C3-C4 82°; O2-C3-C4-O5 -164°; C3-C4-N6-C7 178°; C4-N6-C7-C8 103°; N6-C7-C8-C9 -61° | 1.79
3: C1-O2-C3-C4 83°; O2-C3-C4-O5 -165°; C3-C4-N6-C7 177°; C4-N6-C7-C8 -102°; N6-C7-C8-C9 60° | 2.66

## COCC(=O)NCC(C)=O

1: C1-O2-C3-C4 179°; O2-C3-C4-O5 178°; C3-C4-N6-C7 179°; C4-N6-C7-C8 -178°; N6-C7-C8-C9 -177° | 0.00
2: C1-O2-C3-C4 83°; O2-C3-C4-O5 -167°; C3-C4-N6-C7 176°; C4-N6-C7-C8 -177°; N6-C7-C8-C9 178° | 1.85
3: C1-O2-C3-C4 79°; O2-C3-C4-O5 -159°; C3-C4-N6-C7 -169°; C4-N6-C7-C8 86°; N6-C7-C8-C9 -170° | 2.20
4: C1-O2-C3-C4 -178°; O2-C3-C4-O5 179°; C3-C4-N6-C7 170°; C4-N6-C7-C8 -85°; N6-C7-C8-C9 169° | 4.76
5: C1-O2-C3-C4 178°; O2-C3-C4-O5 178°; C3-C4-N6-C7 -177°; C4-N6-C7-C8 -94°; N6-C7-C8-C9 30° | 5.28

## COCC(=O)NCC=O

1: C1-O2-C3-C4 -179°; O2-C3-C4-O5 -178°; C3-C4-N6-C7 180°; C4-N6-C7-C8 -178°; N6-C7-C8-O9 0° | 0.00
2: C1-O2-C3-C4 83°; O2-C3-C4-O5 -166°; C3-C4-N6-C7 178°; C4-N6-C7-C8 -179°; N6-C7-C8-O9 0° | 2.19
3: C1-O2-C3-C4 -80°; O2-C3-C4-O5 159°; C3-C4-N6-C7 170°; C4-N6-C7-C8 -97°; N6-C7-C8-O9 -1° | 2.85
4: C1-O2-C3-C4 -177°; O2-C3-C4-O5 180°; C3-C4-N6-C7 171°; C4-N6-C7-C8 -98°; N6-C7-C8-O9 -2° | 4.69
5: C1-O2-C3-C4 -179°; O2-C3-C4-O5 -179°; C3-C4-N6-C7 179°; C4-N6-C7-C8 83°; N6-C7-C8-O9 153° | 6.48

## COCC(=O)NCCCO

1: C1-O2-C3-C4 -81°; O2-C3-C4-O5 165°; C3-C4-N6-C7 177°; C4-N6-C7-C8 -124°; N6-C7-C8-C9 -71°; hydrogen bond N6-H···O10 2.17 Å | 0.00
2: C1-O2-C3-C4 83°; O2-C3-C4-O5 -166°; C3-C4-N6-C7 176°; C4-N6-C7-C8 -77°; N6-C7-C8-C9 -56° | 1.45
3: C1-O2-C3-C4 83°; O2-C3-C4-O5 -165°; C3-C4-N6-C7 175°; C4-N6-C7-C8 82°; N6-C7-C8-C9 60° | 2.95
4: C1-O2-C3-C4 179°; O2-C3-C4-O5 179°; C3-C4-N6-C7 179°; C4-N6-C7-C8 -78°; N6-C7-C8-C9 172° | 3.09
5: C1-O2-C3-C4 179°; O2-C3-C4-O5 -180°; C3-C4-N6-C7 180°; C4-N6-C7-C8 -79°; N6-C7-C8-C9 -65° | 5.73